# Effects of one substituent (calculated, gas phase, 298.15 K, machine-learned potential, ±0.6 kcal/mol)

## Bond dissociation enthalpy

substituent: molecule | product | bond dissociation enthalpy (kcal/mol)
vinyl: C=CCC(=O)c1cccc(N)c1 | [CH2]C=C + Nc1cccc([C]=O)c1 | 69.0
ethynyl: C#CCC(=O)c1cccc(N)c1 | C#C[CH2] + Nc1cccc([C]=O)c1 | 71.4
phenyl: Nc1cccc(C(=O)Cc2ccccc2)c1 | Nc1cccc([C]=O)c1 + [CH2]c1ccccc1 | 71.7
dimethylamino: CN(C)CC(=O)c1cccc(N)c1 | [CH2]N(C)C + Nc1cccc([C]=O)c1 | 74.4
cyano: N#CCC(=O)c1cccc(N)c1 | [CH2]C#N + Nc1cccc([C]=O)c1 | 74.7
formyl: Nc1cccc(C(=O)CC=O)c1 | Nc1cccc([C]=O)c1 + [CH2]C=O | 75.7
methylthio: CSCC(=O)c1cccc(N)c1 | [CH2]SC + Nc1cccc([C]=O)c1 | 76.4
mercapto: Nc1cccc(C(=O)CS)c1 | Nc1cccc([C]=O)c1 + [CH2]S | 77.1
amino: NCC(=O)c1cccc(N)c1 | [CH2]N + Nc1cccc([C]=O)c1 | 77.5
acetyl: CC(=O)CC(=O)c1cccc(N)c1 | [CH2]C(C)=O + Nc1cccc([C]=O)c1 | 78.0
methoxy: COCC(=O)c1cccc(N)c1 | [CH2]OC + Nc1cccc([C]=O)c1 | 78.2
methoxycarbonyl: COC(=O)CC(=O)c1cccc(N)c1 | [CH2]C(=O)OC + Nc1cccc([C]=O)c1 | 78.9
carboxy: Nc1cccc(C(=O)CC(=O)O)c1 | Nc1cccc([C]=O)c1 + [CH2]C(=O)O | 79.1
chloro: Nc1cccc(C(=O)CCl)c1 | Nc1cccc([C]=O)c1 + [CH2]Cl | 79.4
acetamido: CC(=O)NCC(=O)c1cccc(N)c1 | [CH2]NC(C)=O + Nc1cccc([C]=O)c1 | 79.6
nitro: Nc1cccc(C(=O)C[N+](=O)[O-])c1 | Nc1cccc([C]=O)c1 + [CH2][N+](=O)[O-] | 80.5
cyclopropyl: Nc1cccc(C(=O)CC2CC2)c1 | Nc1cccc([C]=O)c1 + [CH2]C1CC1 | 81.0
bromo: Nc1cccc(C(=O)CBr)c1 | Nc1cccc([C]=O)c1 + [CH2]Br | 81.3
fluoro: Nc1cccc(C(=O)CF)c1 | Nc1cccc([C]=O)c1 + [CH2]F | 81.6
carbamoyl: NC(=O)CC(=O)c1cccc(N)c1 | [CH2]C(N)=O + Nc1cccc([C]=O)c1 | 81.7
acetoxy: CC(=O)OCC(=O)c1cccc(N)c1 | [CH2]OC(C)=O + Nc1cccc([C]=O)c1 | 82.1
hydroxy: Nc1cccc(C(=O)CO)c1 | Nc1cccc([C]=O)c1 + [CH2]O | 83.1
trifluoromethyl: Nc1cccc(C(=O)CC(F)(F)F)c1 | Nc1cccc([C]=O)c1 + [CH2]C(F)(F)F | 83.6
tert-butyl: CC(C)(C)CC(=O)c1cccc(N)c1 | [CH2]C(C)(C)C + Nc1cccc([C]=O)c1 | 83.7
methyl: CCC(=O)c1cccc(N)c1 | [CH2]C + Nc1cccc([C]=O)c1 | 84.1
ethyl: CCCC(=O)c1cccc(N)c1 | [CH2]CC + Nc1cccc([C]=O)c1 | 84.3
isopropyl: CC(C)CC(=O)c1cccc(N)c1 | [CH2]C(C)C + Nc1cccc([C]=O)c1 | 84.4
H: CC(=O)c1cccc(N)c1 | [CH3] + Nc1cccc([C]=O)c1 | 84.9
benzyl: Nc1cccc(C(=O)CCc2ccccc2)c1 | Nc1cccc([C]=O)c1 + [CH2]Cc1ccccc1 | 85.0
methylsulfonyl: CS(=O)(=O)CC(=O)c1cccc(N)c1 | [CH2]S(C)(=O)=O + Nc1cccc([C]=O)c1 | 85.8
aminomethyl: NCCC(=O)c1cccc(N)c1 | [CH2]CN + Nc1cccc([C]=O)c1 | 85.9
hydroxymethyl: Nc1cccc(C(=O)CCO)c1 | Nc1cccc([C]=O)c1 + [CH2]CO | 86.9

## Deprotonation enthalpy

substituent: molecule | product | deprotonation enthalpy (kcal/mol)
nitro: CC(=O)NCC(O)C[N+](=O)[O-] | CC(=O)NCC(O)[CH-][N+](=O)[O-] | 337.5
formyl: CC(=O)NCC(O)CC=O | CC(=O)NCC(O)[CH-]C=O | 341.9
acetyl: CC(=O)CC(O)CNC(C)=O | CC(=O)[CH-]C(O)CNC(C)=O | 349.2
carboxy: CC(=O)NCC(O)CC(=O)O | CC(=O)NCC(O)[CH-]C(=O)O | 350.3
methylsulfonyl: CC(=O)NCC(O)CS(C)(=O)=O | CC(=O)NCC(O)[CH-]S(C)(=O)=O | 355.9
methoxycarbonyl: COC(=O)CC(O)CNC(C)=O | COC(=O)[CH-]C(O)CNC(C)=O | 357.2
cyano: CC(=O)NCC(O)CC#N | CC(=O)NCC(O)[CH-]C#N | 358.9
carbamoyl: CC(=O)NCC(O)CC(N)=O | CC(=O)NCC(O)[CH-]C(N)=O | 361.0

## Imine formation with methylamine with CN

substituent: molecule | product | reaction enthalpy (kcal/mol)
nitro: O=C(C[N+](=O)[O-])C[N+](=O)[O-] | CN=C(C[N+](=O)[O-])C[N+](=O)[O-] + O | -6.0
bromo: O=C(CBr)C[N+](=O)[O-] | CN=C(CBr)C[N+](=O)[O-] + O | -4.6
cyano: N#CCC(=O)C[N+](=O)[O-] | CN=C(CC#N)C[N+](=O)[O-] + O | -4.5
methylsulfonyl: CS(=O)(=O)CC(=O)C[N+](=O)[O-] | CN=C(C[N+](=O)[O-])CS(C)(=O)=O + O | -4.3
carbamoyl: NC(=O)CC(=O)C[N+](=O)[O-] | CN=C(CC(N)=O)C[N+](=O)[O-] + O | -4.3
chloro: O=C(CCl)C[N+](=O)[O-] | CN=C(CCl)C[N+](=O)[O-] + O | -4.0
fluoro: O=C(CF)C[N+](=O)[O-] | CN=C(CF)C[N+](=O)[O-] + O | -3.9
mercapto: O=C(CS)C[N+](=O)[O-] | CN=C(CS)C[N+](=O)[O-] + O | -3.6
methoxy: COCC(=O)C[N+](=O)[O-] | CN=C(COC)C[N+](=O)[O-] + O | -3.5
acetoxy: CC(=O)OCC(=O)C[N+](=O)[O-] | CN=C(COC(C)=O)C[N+](=O)[O-] + O | -3.3
amino: NCC(=O)C[N+](=O)[O-] | CN=C(CN)C[N+](=O)[O-] + O | -3.3
hydroxy: O=C(CO)C[N+](=O)[O-] | CN=C(CO)C[N+](=O)[O-] + O | -3.2
acetamido: CC(=O)NCC(=O)C[N+](=O)[O-] | CN=C(CNC(C)=O)C[N+](=O)[O-] + O | -3.0
carboxy: O=C(O)CC(=O)C[N+](=O)[O-] | CN=C(CC(=O)O)C[N+](=O)[O-] + O | -3.0
benzyl: O=C(CCc1ccccc1)C[N+](=O)[O-] | CN=C(CCc1ccccc1)C[N+](=O)[O-] + O | -2.9
ethynyl: C#CCC(=O)C[N+](=O)[O-] | C#CCC(C[N+](=O)[O-])=NC + O | -2.9
methylthio: CSCC(=O)C[N+](=O)[O-] | CN=C(CSC)C[N+](=O)[O-] + O | -2.8
methoxycarbonyl: COC(=O)CC(=O)C[N+](=O)[O-] | CN=C(CC(=O)OC)C[N+](=O)[O-] + O | -2.8
dimethylamino: CN(C)CC(=O)C[N+](=O)[O-] | CN=C(CN(C)C)C[N+](=O)[O-] + O | -2.7
vinyl: C=CCC(=O)C[N+](=O)[O-] | C=CCC(C[N+](=O)[O-])=NC + O | -2.6
cyclopropyl: O=C(CC1CC1)C[N+](=O)[O-] | CN=C(CC1CC1)C[N+](=O)[O-] + O | -2.6
H: CC(=O)C[N+](=O)[O-] | CN=C(C)C[N+](=O)[O-] + O | -2.4
phenyl: O=C(Cc1ccccc1)C[N+](=O)[O-] | CN=C(Cc1ccccc1)C[N+](=O)[O-] + O | -2.1
isopropyl: CC(C)CC(=O)C[N+](=O)[O-] | CN=C(CC(C)C)C[N+](=O)[O-] + O | -1.9
aminomethyl: NCCC(=O)C[N+](=O)[O-] | CN=C(CCN)C[N+](=O)[O-] + O | -1.5
ethyl: CCCC(=O)C[N+](=O)[O-] | CCCC(C[N+](=O)[O-])=NC + O | -1.4
hydroxymethyl: O=C(CCO)C[N+](=O)[O-] | CN=C(CCO)C[N+](=O)[O-] + O | -1.2
methyl: CCC(=O)C[N+](=O)[O-] | CCC(C[N+](=O)[O-])=NC + O | -1.1
tert-butyl: CC(C)(C)CC(=O)C[N+](=O)[O-] | CN=C(C[N+](=O)[O-])CC(C)(C)C + O | -1.0